Distorted molecules: calculated positions (Å) and forces (eV/Å, ±0.009); atoms in the order of the SMILES, hydrogens last

**CC(=O)C[C@H](O)C(=O)CO**

Energy above the relaxed shape: 0.32 eV

atom  x (Å)  y (Å)  z (Å)  Fx (eV/Å)  Fy (eV/Å)  Fz (eV/Å)
C1    -2.79  -0.45  1.12   1.63       -1.24      -1.65
C2    -1.26  -0.52  0.86   -3.50      -1.27      -2.36
O3    -0.50  -0.20  1.68   2.93       1.18       2.78
C4    -0.82  -1.05  -0.49  -0.44      0.40       0.09
C5    0.65   -0.78  -0.72  0.66       0.00       -1.47
O6    1.51   -1.47  0.13   -0.03      -0.12      0.15
C7    0.97   0.71   -0.77  -1.79      1.09       -0.36
O8    0.13   1.51   -1.24  1.36       -1.01      0.57
C9    2.27   1.22   -0.22  0.08       0.04       -1.76
O10   2.45   2.58   -0.49  -1.73      0.50       -0.49
H11   -3.13  0.36   0.51   -0.53      0.48       -0.24
H12   -3.23  -1.39  0.76   -0.06      0.45       0.20
H13   -2.95  -0.29  2.15   -0.37      0.26       1.27
H14   -1.43  -0.57  -1.26  0.21       -0.18      0.12
H15   -0.99  -2.12  -0.53  -0.10      -0.08      0.02
H16   0.90   -1.16  -1.73  -0.13      0.30       0.34
H17   1.24   -1.18  1.00   0.09       -0.08      0.70
H18   3.06   0.65   -0.73  0.14       -0.16      0.19
H19   2.29   1.00   0.81   0.14       -0.21      1.31
H20   1.57   2.88   -0.86  1.44       -0.37      0.60

**C=C/C=C(\CCl)C(=O)CN**

Energy above the relaxed shape: 4.28 eV

atom  x (Å)  y (Å)  z (Å)  Fx (eV/Å)  Fy (eV/Å)  Fz (eV/Å)
C1    -2.96  -1.03  -1.34  2.12       -6.63      0.48
C2    -1.73  -1.39  -0.92  1.72       0.32       0.75
C3    -0.73  -0.36  -0.39  -7.06      1.77       -1.75
C4    0.48   -0.52  -0.03  4.89       2.12       2.06
C5    1.21   -1.78  -0.09  -1.13      -3.23      -3.07
Cl6   0.85   -2.88  1.32   0.17       0.52       -0.37
C7    1.24   0.76   0.50   7.12       -8.76      0.73
O8    2.58   0.56   0.89   -7.36      1.17       -2.26
C9    0.56   1.95   0.64   0.71       3.25       -3.59
N10   1.53   2.87   1.02   -7.28      2.83       4.40
H11   -3.46  -0.20  -1.24  -1.77      5.40       0.45
H12   -3.69  -1.84  -1.51  0.60       0.08       -0.42
H13   -1.32  -2.47  -0.85  -1.20      1.71       -0.44
H14   -1.26  0.70   -0.29  1.29       -2.29      -0.32
H15   0.72   -2.41  -1.11  1.80       1.73       2.97
H16   2.30   -1.71  -0.19  -0.51      0.16       0.15
H17   -0.26  1.84   1.30   -0.93      0.39       0.75
H18   0.21   2.28   -0.42  -0.03      -0.74      1.80
H19   1.79   2.76   1.94   0.04       -0.32      2.70
H20   2.33   3.03   0.67   6.79       0.52       -5.00